Geometry (computed, isolated molecules, Å, at the energy minimum)

CC(=O)C(C)(C)CC(F)(F)F, C7H11F3O:

Rotational constants (GHz): 1.630, 0.811, 0.750

22
CC(=O)C(C)(C)CC(F)(F)F
C 1.4927 -1.0120 1.6090
C 1.2594 -0.0048 0.5151
O 2.1841 0.5626 -0.0227
C -0.1889 0.3561 0.1399
C -1.2049 -0.7046 0.5605
C -0.4854 1.6601 0.8956
C -0.2508 0.6703 -1.3580
C -0.1978 -0.5267 -2.2725
F 0.7220 -1.4259 -1.8914
F 0.1003 -0.1611 -3.5240
F -1.3706 -1.1786 -2.3316
H 1.1380 -1.9928 1.2936
H 2.5544 -1.0573 1.8276
H 0.9383 -0.7421 2.5078
H -0.9894 -1.6812 0.1321
H -2.2013 -0.4101 0.2323
H -1.2292 -0.8041 1.6444
H -0.3686 1.5203 1.9708
H -1.5127 1.9718 0.7067
H 0.1897 2.4522 0.5760
H -1.1724 1.2019 -1.5943
H 0.5931 1.3062 -1.6169

CC(=O)C(C)(C)CCO, C7H14O2:

Rotational constants (GHz): 1.920, 1.466, 1.204

23
CC(=O)C(C)(C)CCO
C 1.5104 -0.9085 -1.6501
C 0.4711 0.0921 -1.2159
O 0.3183 1.1290 -1.8306
C -0.4241 -0.2627 -0.0243
C 0.2896 -1.1590 0.9867
C -1.6168 -1.0216 -0.6255
C -0.9422 1.0160 0.6391
C 0.0915 1.7600 1.4715
O 1.3248 1.9523 0.7963
H 1.0971 -1.9147 -1.7012
H 1.9067 -0.6150 -2.6168
H 2.3155 -0.9246 -0.9152
H 1.2121 -0.7044 1.3443
H 0.5279 -2.1319 0.5593
H -0.3634 -1.3283 1.8441
H -2.1826 -0.3782 -1.2985
H -2.2780 -1.3550 0.1747
H -1.2909 -1.9017 -1.1814
H -1.3325 1.6730 -0.1388
H -1.7793 0.7558 1.2929
H -0.3261 2.7180 1.7934
H 0.3391 1.1959 2.3694
H 1.1318 2.3133 -0.0734

CC(=O)C(C)(C)CF, C6H11FO:

Rotational constants (GHz): 2.171, 1.887, 1.580

19
CC(=O)C(C)(C)CF
C -0.8230 0.8500 -1.8763
C 0.3881 0.6236 -1.0125
O 1.4695 1.0803 -1.3128
C 0.2279 -0.1624 0.3002
C -0.9737 -1.1027 0.2915
C 1.5112 -0.9399 0.5830
C 0.0740 0.8688 1.4101
F -1.0748 1.6306 1.2207
H -1.1980 -0.0987 -2.2599
H -1.6196 1.3000 -1.2848
H -0.5532 1.4995 -2.7026
H -0.8863 -1.8361 -0.5098
H -1.0173 -1.6463 1.2357
H -1.9115 -0.5658 0.1700
H 1.4464 -1.4276 1.5561
H 2.3775 -0.2836 0.5670
H 1.6586 -1.7105 -0.1725
H 0.9238 1.5504 1.4212
H -0.0195 0.3704 2.3756